Geometry, computed (gas phase, Å, at the energy minimum)

CNC[Si](C)(C)c1cc2c(cc1C)[C@@H](Cl)[C@@H](C(=O)OC)CC2, C17H26ClNO2Si:

48
CNC[Si](C)(C)c1cc2c(cc1C)[C@@H](Cl)[C@@H](C(=O)OC)CC2
C 0.8029 -2.6504 -3.0634
H -1.9733 -0.0364 -4.2266
H -2.1896 1.4208 -2.4465
C -1.2374 1.9031 -2.2194
C -0.3810 1.6201 0.1027
H 2.1035 -1.0028 4.0067
H 0.7671 -3.1286 -4.0438
H 2.7602 -0.8910 1.6933
H 0.2685 1.8633 7.1034
C 1.3833 -0.5793 3.3097
N -2.5273 -1.5192 -2.7806
C -1.6411 -1.0051 -3.8194
C 0.9120 -0.2743 0.8424
H 2.2214 0.0677 -4.0761
H -0.8645 2.5612 0.3403
H -1.6589 -1.7046 -4.6627
C 1.1590 1.2443 7.0359
Si 0.1337 -0.9137 -3.1971
H 1.1536 -0.4132 -5.3936
O 1.2588 0.6715 5.7258
C 0.1552 -0.1130 -1.4921
H 1.8392 -2.6725 -2.7242
H -1.4534 2.9056 -1.8553
C 1.4227 0.9401 3.3659
H 1.3002 -1.7269 -0.6612
H 1.4988 -2.0999 1.7792
C 1.3569 1.5702 4.7414
C 1.1820 0.0531 -4.4071
Cl -1.2869 1.2769 3.2899
H -4.0753 -2.1963 -3.9990
H 1.0972 0.4034 7.7164
H 0.4260 2.6199 2.4562
H 0.8543 1.0864 -4.5179
C 0.8238 -0.7740 -0.4597
C 0.3254 1.5389 2.4946
C 1.6923 -1.0321 1.8884
C -3.9254 -1.4982 -3.1756
H -4.2644 -0.5083 -3.5114
H 2.3677 1.2901 2.9339
H -4.5495 -1.8179 -2.3432
C 0.2953 0.9422 1.1188
C -0.4636 1.1219 -1.1897
H -2.4059 -0.9818 -1.9315
H 0.3949 -0.9224 3.6166
O 1.3979 2.7608 4.9225
H -0.6893 1.9956 -3.1559
H 0.1994 -3.2477 -2.3799
H 2.0339 1.8524 7.2487

Rotational constants (GHz): 0.531, 0.106, 0.101

CNC[Si](C)(C)c1cc2c(cc1C)[C@@H](Cl)[C@H](C(=O)OC)CC2, C17H26ClNO2Si:

48
CNC[Si](C)(C)c1cc2c(cc1C)[C@@H](Cl)[C@H](C(=O)OC)CC2
H -0.3335 2.6002 -3.8142
H 2.4805 -5.2209 -0.0714
H 2.7605 -2.3431 3.4497
O 2.3956 -4.4065 1.8374
H -1.7736 3.8070 -1.5244
H 2.6833 1.4085 0.5128
H 2.5510 -6.3466 1.3150
C 1.4519 -0.2561 1.0464
H 0.0533 -3.0443 0.8905
C 1.2861 2.6439 -1.4014
H -3.4687 3.7416 1.7185
C -3.3070 3.9179 0.6566
H -1.1789 -2.1795 1.7803
H 0.3961 -1.6348 3.5730
C -0.6179 -0.4027 -0.1447
H -1.8002 1.8912 -4.4849
Si -1.6540 1.3607 -2.0879
O 3.3335 -2.8507 0.5215
H -2.6575 4.7960 0.5399
C 2.4430 -0.7413 2.0655
H 3.9712 -5.3565 0.8743
C 1.7481 0.8964 0.3156
C -0.3414 0.7472 -0.8862
H 0.4643 3.3553 -1.4807
Cl 2.4073 0.3552 3.5089
C 2.1837 -2.1646 2.5403
C 0.8834 1.4085 -0.6403
C -2.4187 2.9261 -1.3683
C -0.1124 -2.1878 1.5531
H 0.5325 -3.3618 3.2480
H -4.2693 4.1534 0.2023
H -2.5948 -0.8976 -2.5502
C 0.6970 -2.3722 2.8278
H -3.5182 -0.0628 -1.2890
C 2.7042 -3.1432 1.5063
N -2.7653 2.7210 0.0346
H 1.5999 2.3920 -2.4151
H -1.5538 -0.9259 -0.3058
C 0.2521 -0.9225 0.8175
C 2.8861 -5.3939 0.9220
H 3.4521 -0.6502 1.6757
H -3.3411 3.1311 -1.9234
H -3.7236 0.3862 -2.9798
H -0.3970 0.8735 -4.1703
H 2.1176 3.1446 -0.9091
H -1.9418 2.4207 0.5410
C -0.9734 1.7194 -3.7928
C -2.9922 0.0680 -2.2347

Rotational constants (GHz): 0.388, 0.129, 0.118

CS(=O)(=O)[C@@H]1CCC[C@H](CN)C1, C8H17NO2S:

29
CS(=O)(=O)[C@@H]1CCC[C@H](CN)C1
H -1.1163 2.7936 -3.7553
O -1.5668 -1.1575 2.5925
H -1.8457 0.9562 -2.5871
C 1.7967 0.7550 0.3064
H 0.4766 0.4794 1.9947
H 0.0575 3.1630 -2.7051
H 1.4386 2.2140 -1.2320
C -1.1341 1.6144 -2.0869
C -0.9303 -0.1298 -0.3175
H 1.7188 -0.7587 1.8404
H 0.3169 2.3067 0.1250
C 1.0240 -0.1348 1.2765
H 0.8258 -2.4918 3.0585
C 0.1794 -3.0710 2.4071
C -0.1589 0.7625 -1.2874
H 0.5384 -1.7012 -0.1417
C 0.0218 -0.9913 0.5111
H -0.4320 -3.7528 2.9939
H 2.3982 0.1283 -0.3581
S -0.9747 -2.0046 1.5951
H -1.5178 0.4925 0.3643
H -1.6276 -0.7692 -0.8592
N -0.4447 2.3885 -3.1178
H 0.7460 -3.6240 1.6628
H -1.7093 2.2351 -1.3868
H 2.4919 1.3839 0.8633
C 0.8566 1.6142 -0.5309
H 0.3840 0.1301 -1.9980
O -1.8130 -2.8309 0.7724

Rotational constants (GHz): 1.631, 0.450, 0.390